Vibrations, calculated (gas phase, harmonic)

C=CO[C@@H](C=C)/C=C\Cl, C7H9ClO

Frequencies (harmonic, cm-1): 35, 77, 102, 143, 174, 211, 242, 333, 380, 448, 545, 576, 636, 656, 710, 747, 770, 843, 948, 952, 956, 982, 990, 1015, 1033, 1051, 1156, 1228, 1231, 1314, 1326, 1341, 1365, 1391, 1450, 1451, 1676, 1682, 1694, 3036, 3154, 3176, 3177, 3178, 3207, 3228, 3247, 3272
Zero-point energy: 89.4 kcal/mol
Entropy at 298.15 K (vibrations below 60 cm^-1 counted as 60): 411.9 J/(mol K)
Rotational constants (GHz): 1.483, 1.169, 0.744

C=CO[C@@H](C=C)/C=C/S(C)(=O)=O, C8H12O3S

Frequencies (harmonic, cm-1): 33, 52, 91, 98, 104, 160, 179, 203, 216, 235, 274, 309, 315, 350, 449, 485, 509, 543, 573, 648, 692, 710, 758, 807, 842, 844, 927, 952, 973, 981, 985, 991, 995, 1010, 1015, 1049, 1154, 1174, 1222, 1245, 1295, 1318, 1322, 1352, 1361, 1376, 1380, 1446, 1448, 1461, 1463, 1679, 1692, 1702, 2992, 3060, 3156, 3166, 3167, 3176, 3177, 3180, 3210, 3216, 3255, 3275
Zero-point energy: 119.3 kcal/mol
Entropy at 298.15 K (vibrations below 60 cm^-1 counted as 60): 482.4 J/(mol K)
Rotational constants (GHz): 1.731, 0.376, 0.348

C=CO[C@@H](C=C)/C=C\S(C)(=O)=O, C8H12O3S

Frequencies (harmonic, cm-1): 11, 37, 78, 107, 122, 150, 190, 203, 223, 243, 282, 318, 358, 366, 416, 494, 534, 553, 611, 642, 659, 713, 723, 754, 801, 848, 951, 953, 959, 974, 981, 990, 997, 1020, 1030, 1058, 1134, 1177, 1228, 1238, 1310, 1322, 1351, 1354, 1366, 1369, 1396, 1445, 1453, 1460, 1462, 1673, 1678, 1695, 3060, 3096, 3153, 3162, 3165, 3175, 3180, 3185, 3187, 3209, 3259, 3274
Zero-point energy: 119.5 kcal/mol
Entropy at 298.15 K (vibrations below 60 cm^-1 counted as 60): 478.7 J/(mol K)
Rotational constants (GHz): 1.290, 0.550, 0.437